## Electron affinities of radicals, computed (gas phase, 298.15 K, ±1.9 kJ/mol)

| radical | anion | electron affinity (kJ/mol) |
| --- | --- | --- |
| CCOC(=O)[C](N)Cl | CCOC(=O)[C-](N)Cl | 128.0 |